Star of single atoms of Al, Al20, calculated

Start (Å):
Al (-0.60, 4.71, 0.08); Al (-1.01, 2.86, 0.05); Al (-1.53, 1.07, -0.03); Al (-2.28, -0.54, -0.01); Al (-2.89, -2.35, 0.16); Al (-3.36, -4.07, 0.05); Al (-1.69, -3.69, -0.06); Al (-0.19, -2.50, 0.05); Al (1.36, -1.50, 0.01); Al (2.77, -0.32, 0.08); Al (4.24, 0.73, 0.06); Al (5.70, 1.81, -0.05); Al (2.86, 1.91, 0.03); Al (0.99, 1.87, -0.01); Al (-2.63, 1.97, -0.07); Al (-4.60, 1.96, -0.08); Al (-4.30, 0.61, 0.03); Al (1.67, -3.67, -0.05); Al (3.24, -4.78, 0.06); Al (2.90, -2.37, 0.03)

Relaxed: Al20
Energy released: 9908 kJ/mol, ±2%